Electron affinities of radicals (calculated, isolated molecules, 298.15 K, ±0.4 kcal/mol)

radical: anion; electron affinity (kcal/mol)
[NH]S(=O)(=O)CBr: [NH-]S(=O)(=O)CBr; 84.4
NS(=O)(=O)[CH]Br: NS(=O)(=O)[CH-]Br; 56.9
CN(C)C=N[O]: CN(C)C=N[O-]; 32.0
CSC1[CH]C(=O)N(S)C1: CSC1[CH-]C(=O)N(S)C1; 51.8
CSC1CC(=O)N([S])C1: CSC1CC(=O)N([S-])C1; 53.0
COC(C)C[CH]C#N: COC(C)C[CH-]C#N; 34.8
[O]C(=O)C1CCC1: O=C([O-])C1CCC1; 77.2
O=C(O)[C]1CCC1: O=C(O)[C-]1CCC1; 34.1
CC([O])=S: CC([O-])=S; 65.1
[CH2]C(=O)NC=CC=O: [CH2-]C(=O)NC=CC=O; 55.7
CC(=O)[N]C=CC=O: CC(=O)[N-]C=CC=O; 75.6